Distorted molecules, calculated positions (pm) and forces (nN, ±0.014). Atoms in the order of the SMILES, hydrogens last

**OB(O)CC(=S)C(F)F**

Energy above the relaxed shape: 219 zJ

O1: at (-111.1, -174.1, 33.6); force (2.955, 3.815, -0.051)
B2: at (-11.3, -131.3, -58.0); force (-5.832, -8.148, -1.058)
O3: at (3.2, -221.0, -162.8); force (4.246, 6.576, 0.082)
C4: at (69.9, -8.3, -60.9); force (3.861, 3.734, 2.274)
C5: at (2.7, 118.3, -29.8); force (-1.111, 0.603, 4.994)
S6: at (-77.3, 201.3, -134.4); force (-2.303, 2.913, -3.423)
C7: at (-6.8, 168.8, 118.8); force (9.688, -13.749, -2.596)
F8: at (128.9, 180.1, 160.9); force (-3.166, 0.426, -0.398)
F9: at (-55.1, 55.2, 192.4); force (0.415, 3.036, -0.927)
H10: at (-111.6, -102.6, 101.1); force (-0.721, -1.593, -0.425)
H11: at (-42.3, -298.6, -160.6); force (-3.310, -4.806, 0.782)
H12: at (115.5, 9.8, -155.8); force (0.508, -0.680, -1.086)
H13: at (150.3, -19.2, 13.6); force (0.101, -0.317, -0.297)
H14: at (-54.6, 248.6, 141.7); force (-5.328, 8.190, 2.130)

Bond to hydrogen, length, relaxed length, force on H away from its neighbour:
O1–H10 98.3 95.9 -1.446
O3–H11 90.0 96.0 5.837
C4–H12 106.8 108.7 1.066
C4–H13 110.2 109.4 -0.096
C7–H14 95.8 108.5 9.990

**C=C(C)COC(=N)CCOC**

Energy above the relaxed shape: 299 zJ

C1: at (-172.2, -349.0, -179.1); force (2.243, -7.791, -4.435)
C2: at (-193.4, -243.5, -109.6); force (0.019, 3.341, 3.574)
C3: at (-327.7, -172.9, -108.8); force (10.301, 1.260, -7.069)
C4: at (-80.3, -190.6, -18.9); force (-3.270, -2.473, -1.030)
O5: at (-61.5, -58.8, -54.9); force (0.751, 2.052, -0.107)
C6: at (20.4, 6.0, 28.2); force (2.992, 5.198, -2.023)
N7: at (86.9, -49.2, 119.9); force (0.090, -0.308, 1.074)
C8: at (36.9, 159.4, -22.8); force (0.579, -3.292, 4.458)
C9: at (166.4, 228.1, 15.0); force (-2.511, -3.520, 5.173)
O10: at (171.4, 240.7, 164.9); force (-0.432, -0.380, -4.660)
C11: at (289.4, 305.8, 199.5); force (-0.488, -1.033, 3.547)
H12: at (-249.7, -401.3, -246.4); force (1.957, 1.682, 1.925)
H13: at (-69.7, -403.2, -173.5); force (-2.988, 1.607, -0.378)
H14: at (-389.0, -217.2, -172.6); force (-4.322, -3.066, -4.258)
H15: at (-305.9, -74.9, -142.5); force (-0.247, 1.908, -0.566)
H16: at (-362.3, -167.9, -22.1); force (-4.975, 0.598, 11.992)
H17: at (10.2, -249.8, -18.9); force (0.396, -0.126, -0.897)
H18: at (-112.4, -192.0, 82.6); force (-0.709, -0.196, 1.611)
H19: at (146.4, 17.8, 171.0); force (-0.919, -0.399, -0.842)
H20: at (-44.8, 210.8, 21.4); force (-1.310, 1.107, 0.408)
H21: at (28.3, 162.0, -125.4); force (-0.630, -0.250, -3.647)
H22: at (246.9, 168.8, -16.3); force (2.265, -1.545, -0.409)
H23: at (175.5, 319.0, -31.7); force (0.000, 3.966, -1.215)
H24: at (297.0, 402.9, 161.1); force (-0.201, 2.589, -1.060)
H25: at (379.1, 254.5, 173.9); force (1.114, -1.326, -0.798)
H26: at (286.3, 310.0, 309.1); force (0.295, 0.393, -0.364)

Bond to hydrogen, length, relaxed length, force on H away from its neighbour:
C1–H12 115.2 108.1 -3.205
C1–H13 116.1 108.1 -3.407
C3–H14 98.9 108.8 6.796
C3–H15 105.9 109.0 1.895
C3–H16 93.5 109.3 12.995
C4–H17 108.1 108.8 0.400
C4–H18 106.5 109.2 1.752
N7–H19 103.2 101.6 -1.206
C8–H20 106.2 109.1 1.714
C8–H21 103.0 108.9 3.679
C9–H22 104.8 109.7 2.737
C9–H23 102.6 109.6 4.067
C11–H24 104.7 109.4 2.775
C11–H25 106.5 109.3 1.770
C11–H26 109.7 108.6 -0.357